Calculated bonds broken and formed (gas phase, 298.15 K, bond dissociation enthalpies in kJ/mol, ±2 kJ/mol)

CSC1CC(C(C)C)CCC1=O + BrBr → CBr + CSC1CC(C(C)Br)CCC1=O: ΔH -35 kJ/mol
  broken: C-C in CSC1CC(C(C)C)CCC1=O 364, Br-Br in BrBr 192
  formed: C-Br in CBr 294, C-Br in CSC1CC(C(C)Br)CCC1=O 297